Reaction enthalpies from bond strengths (computed, isolated molecules, 298.15 K, bond dissociation enthalpies in kcal/mol, ±0.5 kcal/mol):

NN1CCCO1 + CCl (chloromethane) -> C (methane) + NN1OCCC1Cl
Broken: H-C in NN1CCCO1 95.5, C-Cl in CCl (chloromethane) 83.6
Formed: H-C in C (methane) 104.7, C-Cl in NN1OCCC1Cl 82.4
ΔH = 179.1 - 187.1 = -8.0 kcal/mol

O=CN1CCCO1 + O (water) -> ON1CCCO1 + C=O (formaldehyde)
Broken: N-C in O=CN1CCCO1 72.8, O-H in O (water) 118.6
Formed: N-O in ON1CCCO1 54.7, C-H in C=O (formaldehyde) 88.1
ΔH = 191.4 - 142.8 = 48.6 kcal/mol

c1cc(N2CCCO2)ccn1 + CCl (chloromethane) -> C (methane) + Clc1cnccc1N1CCCO1
Broken: H-C in c1cc(N2CCCO2)ccn1 112.7, C-Cl in CCl (chloromethane) 83.6
Formed: H-C in C (methane) 104.7, C-Cl in Clc1cnccc1N1CCCO1 94.1
ΔH = 196.3 - 198.8 = -2.5 kcal/mol